Proton affinities of C#Cc1cc(CO)[nH]n1 (computed, gas phase, 298.15 K, ±0.02 eV):

ion formed: atom; proton affinity (eV)
- C#Cc1cc(CO)[nH][nH+]1: N; 9.524
- C#Cc1cc(C[OH2+])[nH]n1: O; 7.871